Geometry and vibrations (calculated, gas phase, Å, at the energy minimum):

C=CO[C@@H](/C=C/CCO)CO, C8H14O3:

Frequencies (harmonic, cm-1): 30, 50, 86, 97, 108, 132, 171, 212, 232, 247, 270, 321, 348, 397, 412, 475, 518, 608, 698, 713, 786, 837, 846, 885, 933, 971, 984, 990, 994, 1023, 1087, 1103, 1118, 1123, 1147, 1195, 1226, 1251, 1255, 1294, 1305, 1323, 1335, 1358, 1378, 1383, 1395, 1434, 1448, 1452, 1477, 1503, 1526, 1681, 1735, 3005, 3018, 3030, 3035, 3050, 3093, 3112, 3145, 3155, 3177, 3202, 3274, 3825, 3861
Zero-point energy: 5.820 eV
Entropy at 298.15 K (vibrations below 60 cm^-1 counted as 60): 472.0 J/(mol K)
Rotational constants (GHz): 1.776, 0.571, 0.477

25
C=CO[C@@H](/C=C/CCO)CO C8H14O3
C -1.75 0.51 -1.69
H -0.60 -3.80 1.72
H -2.59 -2.76 1.05
H 0.12 0.68 1.82
H -0.58 -3.24 0.04
C -0.65 -2.91 1.08
C 0.58 -0.84 0.45
O 1.60 3.64 -0.68
C -0.55 0.79 -2.19
C 1.60 2.48 0.13
H -0.34 0.71 -3.25
H -0.51 2.19 -0.07
O -1.86 -2.20 1.30
H 1.55 2.82 1.17
H 2.51 1.89 -0.00
O 0.56 1.21 -1.52
H 0.79 -1.07 -0.59
H -2.53 0.21 -2.37
H 0.39 -1.63 2.43
H 1.54 3.33 -1.59
C 0.40 1.59 -0.16
C 0.51 -1.99 1.40
H 1.43 -2.57 1.36
C 0.36 0.43 0.79
H -1.98 0.54 -0.64

CC(=O)c1c(N)cc(N)c2[nH]cnc12, C9H10N4O:

Frequencies (harmonic, cm-1): 47, 92, 161, 178, 196, 230, 236, 265, 280, 308, 343, 376, 391, 399, 419, 489, 543, 566, 596, 606, 644, 656, 664, 691, 704, 740, 785, 833, 861, 932, 969, 985, 1047, 1050, 1094, 1124, 1139, 1156, 1220, 1274, 1297, 1355, 1374, 1398, 1415, 1436, 1453, 1463, 1479, 1527, 1545, 1602, 1650, 1658, 1677, 1690, 3061, 3137, 3162, 3165, 3255, 3506, 3544, 3641, 3680, 3704
Zero-point energy: 5.155 eV
Entropy at 298.15 K (vibrations below 60 cm^-1 counted as 60): 450.7 J/(mol K)
Rotational constants (GHz): 1.045, 0.670, 0.410

24
CC(=O)c1c(N)cc(N)c2[nH]cnc12 C9H10N4O
N -0.77 2.74 0.70
N 1.47 -1.43 -0.73
C -1.84 -0.75 0.51
C 1.72 1.65 -0.30
H 3.69 1.81 -1.02
H 3.34 0.25 -0.21
C 0.93 -2.63 -0.72
C -1.81 0.61 0.74
H -2.70 1.11 1.10
C 0.52 0.83 -0.04
C -0.66 1.40 0.48
H -0.91 -3.45 -0.08
O 1.73 2.85 -0.04
N -2.95 -1.55 0.81
C 0.48 -0.58 -0.27
H -3.15 -2.23 0.10
N -0.36 -2.63 -0.29
H 1.44 -3.53 -1.01
H 0.09 3.27 0.65
H -3.78 -1.01 1.01
C 2.95 1.02 -0.88
H -1.51 3.06 1.29
C -0.67 -1.32 0.02
H 2.73 0.52 -1.82